# Vibrations (computed, gas phase, harmonic)

## C#CC/N=C/C, C5H7N

Harmonic vibrations (cm^-1): 61, 139, 196, 269, 307, 329, 479, 588, 644, 666, 862, 915, 966, 1018, 1073, 1095, 1169, 1256, 1360, 1391, 1421, 1483, 1487, 1489, 1731, 2182, 2991, 3002, 3044, 3080, 3108, 3158, 3464
Zero-point energy: 277.7 kJ/mol
Entropy at 298.15 K (vibrations below 60 cm^-1 counted as 60): 344.1 J/(mol K)
Rotational constants (GHz): 12.500, 1.612, 1.509

## C#CC/N=C\C, C5H7N

Harmonic vibrations (cm^-1): 55, 99, 164, 296, 325, 396, 519, 642, 652, 662, 820, 888, 962, 1006, 1018, 1080, 1146, 1253, 1354, 1397, 1418, 1474, 1489, 1510, 1716, 2174, 3032, 3047, 3103, 3105, 3114, 3153, 3464
Zero-point energy: 278.3 kJ/mol
Entropy at 298.15 K (vibrations below 60 cm^-1 counted as 60): 345.0 J/(mol K)
Rotational constants (GHz): 5.982, 2.745, 2.136

## N[N@@]1C[C@@H]1c1ccco1, C6H8N2O

Harmonic vibrations (cm^-1): 48, 114, 153, 198, 317, 362, 421, 490, 610, 668, 694, 743, 817, 835, 879, 881, 904, 922, 972, 1012, 1025, 1085, 1106, 1113, 1132, 1173, 1175, 1232, 1250, 1261, 1340, 1391, 1446, 1488, 1553, 1650, 1656, 3137, 3170, 3243, 3260, 3277, 3293, 3451, 3534
Zero-point energy: 361.8 kJ/mol
Entropy at 298.15 K (vibrations below 60 cm^-1 counted as 60): 370.9 J/(mol K)
Rotational constants (GHz): 4.974, 0.961, 0.898

## N[N@@]1C[C@H]1c1ccco1, C6H8N2O

Harmonic vibrations (cm^-1): 50, 114, 193, 248, 302, 396, 460, 528, 610, 631, 718, 744, 759, 828, 845, 882, 900, 920, 977, 1013, 1035, 1080, 1106, 1111, 1138, 1157, 1174, 1222, 1265, 1286, 1356, 1389, 1442, 1507, 1547, 1639, 1665, 3122, 3176, 3218, 3258, 3269, 3292, 3394, 3550
Zero-point energy: 362.0 kJ/mol
Entropy at 298.15 K (vibrations below 60 cm^-1 counted as 60): 366.1 J/(mol K)
Rotational constants (GHz): 3.810, 1.138, 1.127

## Fc1ccc(F)o1, C4H2F2O

Harmonic vibrations (cm^-1): 236, 325, 339, 534, 592, 631, 656, 710, 773, 810, 998, 1005, 1024, 1236, 1286, 1321, 1413, 1691, 1700, 3287, 3297
Zero-point energy: 142.7 kJ/mol
Entropy at 298.15 K (vibrations below 60 cm^-1 counted as 60): 304.3 J/(mol K)
Rotational constants (GHz): 6.735, 2.179, 1.647